**Conformers (calculated, gas phase, atoms numbered as in the SMILES, hydrogens last, from a machine-learned potential, ±0.1 kcal/mol)**

**COC(=O)[C@]1(/C=N/O)[C@@H](C(F)(F)F)CCN1[P@@](C)CS(N)(=O)=O**

conformer	shape	energy above the lowest (kcal/mol)
1	C1-O2-C3-O4 1°; O2-C3-C5-C6 -3°; C3-C5-C6-N7 133°; C6-N7-O8-H28 -175°; C5-C9-C10-F11 70°	0.00
2	C1-O2-C3-O4 -5°; O2-C3-C5-C6 -80°; C3-C5-C6-N7 -8°; C6-N7-O8-H28 -180°; C5-C9-C10-F11 53°	1.67
3	C1-O2-C3-O4 -2°; O2-C3-C5-C6 -160°; C3-C5-C6-N7 115°; C6-N7-O8-H28 165°; C5-C9-C10-F11 -177°; hydrogen bond O8-H···O23 2.00 Å	2.69
4	C1-O2-C3-O4 6°; O2-C3-C5-C6 83°; C3-C5-C6-N7 -8°; C6-N7-O8-H28 -177°; C5-C9-C10-F11 -66°	2.92
5	C1-O2-C3-O4 -3°; O2-C3-C5-C6 -178°; C3-C5-C6-N7 152°; C6-N7-O8-H28 3°; C5-C9-C10-F11 69°; hydrogen bond N21-H···N7 1.96 Å	3.80

**COC(=O)C1(/C=N/O)CC1**

conformer	shape	energy above the lowest (kcal/mol)
1	C1-O2-C3-O4 0°; O2-C3-C5-C6 1°; C3-C5-C6-N7 -148°; C6-N7-O8-H15 -178°	0.00
2	C1-O2-C3-O4 0°; O2-C3-C5-C6 180°; C3-C5-C6-N7 -178°; C6-N7-O8-H15 -180°	0.36
3	C1-O2-C3-O4 165°; O2-C3-C5-C6 -48°; C3-C5-C6-N7 146°; C6-N7-O8-H15 -180°	10.34

**COC(=O)C1(/C=N\O)CC1**

conformer	shape	energy above the lowest (kcal/mol)
1	C1-O2-C3-O4 0°; O2-C3-C5-C6 180°; C3-C5-C6-N7 -180°; C6-N7-O8-H15 -179°	0.00
2	C1-O2-C3-O4 2°; O2-C3-C5-C6 11°; C3-C5-C6-N7 73°; C6-N7-O8-H15 -180°	0.30
3	C1-O2-C3-O4 0°; O2-C3-C5-C6 173°; C3-C5-C6-N7 -75°; C6-N7-O8-H15 177°	1.66

**COC(=O)[C@]1(/C=N/O)CN[C@H](NCc2ccccc2)C[C@H]1F**

conformer	shape	energy above the lowest (kcal/mol)
1	C1-O2-C3-O4 2°; O2-C3-C5-C6 75°; C3-C5-C6-N7 10°; C6-N7-O8-H27 180°; N10-C11-N12-C13 170°; C3 on C5 axial; C6 on C5 equatorial; N12 on C11 equatorial; F22 on C21 axial	0.00
2	C1-O2-C3-O4 -1°; O2-C3-C5-C6 76°; C3-C5-C6-N7 -113°; C6-N7-O8-H27 179°; N10-C11-N12-C13 172°; C3 on C5 axial; C6 on C5 equatorial; N12 on C11 equatorial; F22 on C21 axial	0.20
3	C1-O2-C3-O4 -2°; O2-C3-C5-C6 75°; C3-C5-C6-N7 -113°; C6-N7-O8-H27 179°; N10-C11-N12-C13 153°; C3 on C5 axial; C6 on C5 equatorial; N12 on C11 equatorial; F22 on C21 axial	0.78
4	C1-O2-C3-O4 -2°; O2-C3-C5-C6 75°; C3-C5-C6-N7 -115°; C6-N7-O8-H27 178°; N10-C11-N12-C13 -55°; C3 on C5 axial; C6 on C5 equatorial; N12 on C11 equatorial; F22 on C21 axial	1.51
5	C1-O2-C3-O4 -2°; O2-C3-C5-C6 -97°; C3-C5-C6-N7 10°; C6-N7-O8-H27 178°; N10-C11-N12-C13 173°; C3 on C5 axial; C6 on C5 equatorial; N12 on C11 equatorial; F22 on C21 axial	1.62

**COC(=O)[C@]1(/C=N/O)CN[C@@H](NCc2ccccc2)C[C@H]1F**

conformer	shape	energy above the lowest (kcal/mol)
1	C1-O2-C3-O4 1°; O2-C3-C5-C6 11°; C3-C5-C6-N7 -118°; C6-N7-O8-H27 -180°; N10-C11-N12-C13 -72°; C3 on C5 equatorial; C6 on C5 axial; N12 on C11 equatorial; F22 on C21 equatorial	0.00
2	C1-O2-C3-O4 1°; O2-C3-C5-C6 8°; C3-C5-C6-N7 -119°; C6-N7-O8-H27 -177°; N10-C11-N12-C13 59°; C3 on C5 equatorial; C6 on C5 axial; N12 on C11 equatorial; F22 on C21 equatorial	1.52
3	C1-O2-C3-O4 1°; O2-C3-C5-C6 -1°; C3-C5-C6-N7 -99°; C6-N7-O8-H27 178°; N10-C11-N12-C13 -68°; C3 on C5 equatorial; C6 on C5 axial; N12 on C11 equatorial; F22 on C21 equatorial	2.92
4	C1-O2-C3-O4 1°; O2-C3-C5-C6 -5°; C3-C5-C6-N7 -95°; C6-N7-O8-H27 -178°; N10-C11-N12-C13 50°; C3 on C5 equatorial; C6 on C5 axial; N12 on C11 equatorial; F22 on C21 equatorial	4.32

**COC(=O)[C@]1(/C=N\O)CN[C@H](NCc2ccccc2)C[C@H]1F**

conformer	shape	energy above the lowest (kcal/mol)
1	C1-O2-C3-O4 -4°; O2-C3-C5-C6 -51°; C3-C5-C6-N7 -48°; C6-N7-O8-H27 179°; N10-C11-N12-C13 71°; C3 on C5 axial; C6 on C5 equatorial; N12 on C11 equatorial; F22 on C21 axial; hydrogen bond N10-H···O4 2.29 Å	0.00
2	C1-O2-C3-O4 4°; O2-C3-C5-C6 49°; C3-C5-C6-N7 48°; C6-N7-O8-H27 -179°; N10-C11-N12-C13 171°; C3 on C5 axial; C6 on C5 equatorial; N12 on C11 equatorial; F22 on C21 axial	1.52
3	C1-O2-C3-O4 -2°; O2-C3-C5-C6 -123°; C3-C5-C6-N7 52°; C6-N7-O8-H27 -177°; N10-C11-N12-C13 66°; C3 on C5 axial; C6 on C5 equatorial; N12 on C11 equatorial; F22 on C21 axial	1.60
4	C1-O2-C3-O4 -3°; O2-C3-C5-C6 -60°; C3-C5-C6-N7 -50°; C6-N7-O8-H27 179°; N10-C11-N12-C13 69°; C3 on C5 axial; C6 on C5 equatorial; N12 on C11 equatorial; F22 on C21 axial	3.75
5	C1-O2-C3-O4 -4°; O2-C3-C5-C6 -41°; C3-C5-C6-N7 -54°; C6-N7-O8-H27 179°; N10-C11-N12-C13 71°	5.65